Calculated conformers of CC(=O)C[C@@H](Br)c1ccc(N)cc1 (isolated molecules, atoms numbered as in the SMILES, hydrogens last, ±0.4 kJ/mol)

{"conformer": "1", "shape": "C1-C2-C4-C5 120°; C2-C4-C5-Br6 173°; C4-C5-C7-C8 114°; C9-C10-N11-H22 25°", "delta_e_kj_per_mol": 0.00}
{"conformer": "2", "shape": "C1-C2-C4-C5 113°; C2-C4-C5-Br6 174°; C4-C5-C7-C8 111°; C9-C10-N11-H22 -25°", "delta_e_kj_per_mol": 0.51}
{"conformer": "3", "shape": "C1-C2-C4-C5 -148°; C2-C4-C5-Br6 69°; C4-C5-C7-C8 128°; C9-C10-N11-H22 26°", "delta_e_kj_per_mol": 0.66}
{"conformer": "4", "shape": "C1-C2-C4-C5 -49°; C2-C4-C5-Br6 -179°; C4-C5-C7-C8 -34°; C9-C10-N11-H22 157°", "delta_e_kj_per_mol": 3.84}
{"conformer": "5", "shape": "C1-C2-C4-C5 44°; C2-C4-C5-Br6 58°; C4-C5-C7-C8 126°; C9-C10-N11-H22 157°", "delta_e_kj_per_mol": 4.83}